## Computed geometry (gas phase, Å, at the energy minimum)

33
C14H12N4O2S
H 1.320 -1.271 3.947
N 0.750 2.057 -0.708
H -2.512 1.901 -2.383
C 0.574 -3.211 4.538
H 0.020 -0.009 -0.411
H -1.824 -4.851 1.155
S -0.395 -4.472 3.859
C -1.531 1.687 -1.973
C -1.180 -0.807 -1.857
C -0.592 -3.575 2.397
N 0.078 -1.459 1.442
C 2.261 4.328 -1.048
H 0.744 4.924 -2.467
N -0.536 -0.825 -0.651
C 0.079 -2.342 2.454
C -1.298 -3.012 0.197
C -0.910 0.460 -2.645
H 0.167 0.604 -2.713
H -1.309 0.318 -3.644
C -0.594 -1.798 0.352
N 1.888 2.200 -0.007
C 0.749 -2.153 3.708
H 3.510 3.337 0.428
C 2.610 3.290 -0.168
C 0.372 3.011 -1.541
H 0.965 -3.333 5.534
H -1.818 -3.209 -0.724
H -1.614 1.548 -0.897
C -1.294 -3.913 1.241
H 2.891 5.199 -1.148
C 1.106 4.189 -1.764
O -0.771 2.876 -2.229
O -1.906 -1.690 -2.276
SMILES: O=C(CCOc1cccnn1)Nc1ccc2sccc2n1